# Vibrations of C[P@](CCl)[C@]1([N+](=O)[O-])[C@@H](O)C[C@]1(N)F, C6H11ClFN2O3P (computed, gas phase, harmonic)

Frequencies (harmonic, cm-1): 54, 86, 92, 106, 122, 154, 178, 191, 221, 234, 240, 266, 279, 296, 356, 360, 394, 400, 404, 443, 475, 509, 587, 676, 684, 717, 736, 776, 778, 802, 821, 858, 895, 931, 945, 953, 972, 1024, 1043, 1085, 1137, 1144, 1194, 1229, 1237, 1274, 1324, 1328, 1357, 1361, 1384, 1414, 1452, 1463, 1477, 1483, 1587, 1656, 3045, 3057, 3080, 3104, 3132, 3156, 3158, 3176, 3532, 3632, 3783
Zero-point energy: 116.5 kcal/mol
Entropy at 298.15 K (vibrations below 60 cm^-1 counted as 60): 508.6 J/(mol K)
Rotational constants (GHz): 0.836, 0.410, 0.369